Isomers of C12H15N5O4S, calculated (isolated molecules, 298.15 K, ±0.014 eV)

| isomer | ΔH relative to the lowest isomer listed (eV) |
| --- | --- |
| CO[C@@H]1CCCc2nonc2[C@@H]1S(=O)(=O)Nc1cccnn1 | 0.071 |
| CO[C@@H]1CCCc2nonc2[C@H]1S(=O)(=O)Nc1cccnn1 | 0.000 |